Geometry, computed (isolated molecules, Å, at the energy minimum):

C[S@](=O)C(=O)CCC(=O)Cc1ccccc1, C12H14O3S

Rotational constants (GHz): 1.192, 0.198, 0.193

30
C[S@](=O)C(=O)CCC(=O)Cc1ccccc1 C12H14O3S
C -2.9426 1.2049 -0.3463
C -3.1359 1.7311 -2.9270
H -2.0775 1.4826 -2.9467
H 4.9733 -0.6702 2.2313
C 0.3021 -1.7970 -0.2016
C -0.4773 -0.5154 -0.4136
C 1.6163 -1.5085 0.4829
H -0.2916 -2.4763 0.4121
H 3.2514 -1.9926 3.4181
O -3.6034 0.2021 -0.3368
H -3.4014 2.3976 -3.7430
H -0.1810 0.3439 1.5095
S -3.4923 2.6262 -1.4040
C 1.8647 -1.9438 1.7824
C -1.0124 0.1713 0.8239
O -0.6469 -0.0495 -1.5202
H -2.0400 1.9947 1.3779
H 1.1135 -2.5231 2.3038
H 2.4047 -0.4176 -1.1886
H -1.0730 2.1584 -0.0695
H 4.5447 0.1142 -0.0779
C 4.0374 -0.9034 1.7443
C 3.0699 -1.6454 2.4108
C 3.7961 -0.4629 0.4463
C 2.5929 -0.7635 -0.1800
H 0.4608 -2.2504 -1.1784
C -1.7143 1.4683 0.4772
H -1.6933 -0.5228 1.3220
H -3.7517 0.8345 -2.9436
O -2.4930 3.7124 -1.2654

O/N=C/CCCl, C3H6ClNO

Rotational constants (GHz): 13.535, 0.984, 0.928

12
O/N=C/CCCl C3H6ClNO
O -1.2141 0.7569 2.3940
H 1.0054 0.2684 1.8125
H -0.6351 0.6251 -1.6293
C 0.9071 -0.2245 -0.3708
C 0.3443 0.1746 0.9543
H -0.8990 -1.0687 -1.2097
H 1.4197 -1.1826 -0.2663
Cl 0.6107 -0.8261 -2.9915
H 1.6705 0.4975 -0.6673
H -2.1614 0.9036 2.3520
N -0.9014 0.4026 1.0748
C -0.1466 -0.3267 -1.4525

O/N=C\CCCl, C3H6ClNO

Rotational constants (GHz): 6.202, 1.443, 1.407

12
O/N=C\CCCl C3H6ClNO
H -0.5991 0.8557 -1.0575
N 1.8463 0.3794 -0.0301
Cl -1.1759 -2.0009 1.1888
C -0.4645 -0.1685 -0.7077
H -0.8694 -0.8485 -1.4547
O 1.2305 1.5901 0.3358
H -2.2926 -0.0817 0.4425
H -0.8285 0.3129 1.3675
H 1.9747 2.1013 0.6603
H 1.4236 -1.3880 -0.8069
C -1.2431 -0.3171 0.5879
C 0.9980 -0.4348 -0.5258

COc1ccc(COCOCC(N)=O)cc1, C11H15NO4

Rotational constants (GHz): 1.239, 0.196, 0.179

31
COc1ccc(COCOCC(N)=O)cc1 C11H15NO4
C -1.5249 1.6528 1.2539
H 2.6995 -2.7961 -0.5540
H -0.5422 -2.6848 0.9832
H 5.4317 0.1187 -0.4335
O 0.1521 -2.2168 -0.8326
H 0.8268 -1.5643 1.0188
H 2.9708 -2.4055 -2.2557
O -3.7204 2.5454 0.7076
C 4.3747 -1.5448 -0.9197
C -3.2003 0.3547 0.0984
C -0.6609 0.5575 1.1831
O 2.0583 -0.9092 -1.1491
H -1.1914 2.5639 1.7256
C -2.7983 1.5488 0.7065
H -3.1233 3.6195 2.3798
H -4.1954 0.2977 -0.3186
O 5.2897 -2.3449 -0.9323
H 0.3342 0.6435 1.6008
H -4.2033 4.4228 1.2195
H 3.7188 0.3751 -0.6692
H 0.8165 -1.6463 -2.6149
C 2.9644 -1.9932 -1.2427
C 0.7706 -1.2351 -1.6050
C -1.0480 -0.6341 0.5906
C -3.3480 3.7638 1.3217
N 4.5137 -0.2341 -0.6280
C -0.1101 -1.8047 0.5113
H -2.6495 -1.6401 -0.4287
C -2.3345 -0.7201 0.0459
H -2.4845 4.2087 0.8245
H 0.2131 -0.2986 -1.5869

C=C[C@H](S/C=C/[S@](C)=O)N(C)C, C8H15NOS2

Rotational constants (GHz): 1.457, 0.310, 0.289

27
C=C[C@H](S/C=C/[S@](C)=O)N(C)C C8H15NOS2
C -1.3598 -0.8192 1.7359
C -2.3482 0.0483 1.5381
N -0.1498 -2.5919 0.6205
H -1.2836 -1.3503 2.6788
H 2.6455 3.3428 -1.6475
H -0.4636 2.4830 -1.9879
C 0.0747 2.4014 -1.0524
H -1.2237 -4.2763 0.0432
H 1.1739 -2.7345 -1.0444
C -0.2524 -1.1699 0.7811
C 1.9597 4.1870 -1.6446
H -1.3440 -2.9355 -1.1090
C -1.2952 -3.1935 -0.0419
H 2.4786 5.1069 -1.3867
H -2.2149 -2.8650 0.4358
C 0.2083 1.2789 -0.3430
S -0.3749 -0.2776 -0.8503
H 1.9355 -2.5741 0.5498
H -2.4519 0.5901 0.6091
O 1.4690 3.5289 0.8617
H 0.6942 -0.8216 1.2028
H 1.4611 4.2929 -2.6069
H -3.0753 0.2325 2.3157
H 0.7364 1.3345 0.6056
C 1.0984 -3.0174 0.0130
H 1.1744 -4.1008 0.0892
S 0.7274 3.9003 -0.3657

C=C[C@H](S/C=C/[S@@](C)=O)N(C)C, C8H15NOS2

Rotational constants (GHz): 1.167, 0.369, 0.349

27
C=C[C@H](S/C=C/[S@@](C)=O)N(C)C C8H15NOS2
S -0.5187 -1.2137 -1.3979
H 1.9413 -0.6149 2.0015
C 1.5397 0.6041 -1.7641
S -3.1502 1.8906 0.1233
C 1.3007 -0.7953 -1.2752
H -4.1410 2.1665 2.2453
H -2.8712 0.9036 2.2643
H -4.4931 0.5492 1.5786
H 0.9461 0.9015 -2.6196
C 2.4323 1.4428 -1.2434
H -0.6204 1.0703 -0.5364
H 0.3162 -0.9209 1.3577
C -3.7252 1.3072 1.7248
H 2.5686 2.4271 -1.6662
H 1.1002 -3.0321 0.3005
H 1.1602 0.5904 0.9731
H 1.7056 -1.4892 -2.0154
C 2.0694 -2.5261 0.1936
H 3.0420 1.1581 -0.3984
C -1.2569 0.2109 -0.7254
H 2.6452 -2.6916 1.1022
H -3.2992 -0.4492 -0.6277
H 2.6079 -2.9709 -0.6415
C 1.2949 -0.4756 1.1367
N 1.9230 -1.0970 -0.0193
O -1.9585 2.7322 0.3852
C -2.5589 0.3221 -0.4563